**Bond strengths (calculated, gas phase, 298.15 K, some bonds left out, ±2 kJ/mol)**

Cc1ccc(COCOCS(C)=O)cc1:

bond: radicals formed | bond dissociation enthalpy (kJ/mol)
C-C: methyl radical ([CH3]) + CS(=O)COCOCc1cc[c]cc1 | 433
C-C: Cc1cc[c]cc1 + [CH2]OCOCS(C)=O | 422
C-O: [CH2]c1ccc(C)cc1 + CS(=O)COC[O] | 295
C-O: Cc1ccc(C[O])cc1 + [CH2]OCS(C)=O | 377
C-O: Cc1ccc(COC[O])cc1 + [CH2]S(C)=O | 347
C-S: [CH2]OCOCc1ccc(C)cc1 + C[S]=O | 208
C-S: Cc1ccc(COCOC[S]=O)cc1 + methyl radical ([CH3]) | 230
C-H: [CH2]c1ccc(COCOCS(C)=O)cc1 + hydrogen atom ([H]) | 375
C-H: Cc1[c]cc(COCOCS(C)=O)cc1 + hydrogen atom ([H]) | 471
C-H: Cc1c[c]c(COCOCS(C)=O)cc1 + hydrogen atom ([H]) | 470
C-H: Cc1ccc([CH]OCOCS(C)=O)cc1 + hydrogen atom ([H]) | 361
C-H: Cc1ccc(CO[CH]OCS(C)=O)cc1 + hydrogen atom ([H]) | 404
C-H: Cc1ccc(COCO[CH]S(C)=O)cc1 + hydrogen atom ([H]) | 392
C-H: [CH2]S(=O)COCOCc1ccc(C)cc1 + hydrogen atom ([H]) | 421

ClCCOCOCBr:

C-Cl: chlorine atom ([Cl]) + [CH2]COCOCBr | 355
C-C: [CH2]Cl + [CH2]OCOCBr | 362
C-O: [CH2]CCl + [O]COCBr | 353
C-O: [O]CCCl + [CH2]OCBr | 378
C-O: [CH2]OCCCl + [O]CBr | 374
C-O: [O]COCCCl + [CH2]Br | 362
C-Br: [CH2]OCOCCCl + bromine atom ([Br]) | 293
C-H: Cl[CH]COCOCBr + hydrogen atom ([H]) | 413
C-H: ClC[CH]OCOCBr + hydrogen atom ([H]) | 395
C-H: ClCCO[CH]OCBr + hydrogen atom ([H]) | 412
C-H: ClCCOCO[CH]Br + hydrogen atom ([H]) | 417

Clc1ccc(COCOCC2CCC2)cc1:

C-Cl: chlorine atom ([Cl]) + [c]1ccc(COCOCC2CCC2)cc1 | 404
C-C: Clc1cc[c]cc1 + [CH2]OCOCC1CCC1 | 421
C-O: [CH2]c1ccc(Cl)cc1 + [O]COCC1CCC1 | 302
C-O: [O]Cc1ccc(Cl)cc1 + [CH2]OCC1CCC1 | 373
C-O: [CH2]OCc1ccc(Cl)cc1 + [O]CC1CCC1 | 372
C-O: [O]COCc1ccc(Cl)cc1 + [CH2]C1CCC1 | 353
C-C: [CH2]OCOCc1ccc(Cl)cc1 + [CH]1CCC1 | 370
C-H: Clc1[c]cc(COCOCC2CCC2)cc1 + hydrogen atom ([H]) | 478
C-H: Clc1c[c]c(COCOCC2CCC2)cc1 + hydrogen atom ([H]) | 474
C-H: Clc1ccc([CH]OCOCC2CCC2)cc1 + hydrogen atom ([H]) | 357
C-H: Clc1ccc(CO[CH]OCC2CCC2)cc1 + hydrogen atom ([H]) | 403
C-H: Clc1ccc(COCO[CH]C2CCC2)cc1 + hydrogen atom ([H]) | 397
C-H: Clc1ccc(COCOC[C]2CCC2)cc1 + hydrogen atom ([H]) | 416
C-H: Clc1ccc(COCOCC2[CH]CC2)cc1 + hydrogen atom ([H]) | 419
C-H: Clc1ccc(COCOCC2C[CH]C2)cc1 + hydrogen atom ([H]) | 414

Clc1ccc(COCOCc2ccccc2)cc1:

C-Cl: chlorine atom ([Cl]) + [c]1ccc(COCOCc2ccccc2)cc1 | 410
C-C: Clc1cc[c]cc1 + [CH2]OCOCc1ccccc1 | 428
C-O: [CH2]c1ccc(Cl)cc1 + [O]COCc1ccccc1 | 308
C-O: [O]Cc1ccc(Cl)cc1 + [CH2]OCc1ccccc1 | 382
C-O: [CH2]OCc1ccc(Cl)cc1 + [O]Cc1ccccc1 | 382
C-O: [O]COCc1ccc(Cl)cc1 + benzyl radical ([CH2]c1ccccc1) | 310
C-C: [CH2]OCOCc1ccc(Cl)cc1 + phenyl radical ([c]1ccccc1) | 425
C-H: Clc1[c]cc(COCOCc2ccccc2)cc1 + hydrogen atom ([H]) | 480
C-H: Clc1c[c]c(COCOCc2ccccc2)cc1 + hydrogen atom ([H]) | 473
C-H: Clc1ccc([CH]OCOCc2ccccc2)cc1 + hydrogen atom ([H]) | 352
C-H: Clc1ccc(CO[CH]OCc2ccccc2)cc1 + hydrogen atom ([H]) | 413
C-H: Clc1ccc(COCO[CH]c2ccccc2)cc1 + hydrogen atom ([H]) | 357
C-H: Clc1ccc(COCOCc2[c]cccc2)cc1 + hydrogen atom ([H]) | 471
C-H: Clc1ccc(COCOCc2c[c]ccc2)cc1 + hydrogen atom ([H]) | 472
C-H: Clc1ccc(COCOCc2cc[c]cc2)cc1 + hydrogen atom ([H]) | 472

FC(F)(F)COCOC[SiH3]:

C-F: fluorine atom ([F]) + F[C](F)COCOC[SiH3] | 534
C-C: F[C](F)F + [CH2]OCOC[SiH3] | 399
C-O: [CH2]C(F)(F)F + [O]COC[SiH3] | 355
C-O: [O]CC(F)(F)F + [CH2]OC[SiH3] | 378
C-O: [CH2]OCC(F)(F)F + [O]C[SiH3] | 348
C-O: [O]COCC(F)(F)F + [CH2][SiH3] | 329
C-Si: [CH2]OCOCC(F)(F)F + [SiH3] | 335
C-H: FC(F)(F)[CH]OCOC[SiH3] + hydrogen atom ([H]) | 405
C-H: FC(F)(F)CO[CH]OC[SiH3] + hydrogen atom ([H]) | 412
C-H: FC(F)(F)COCO[CH][SiH3] + hydrogen atom ([H]) | 383
Si-H: FC(F)(F)COCOC[SiH2] + hydrogen atom ([H]) | 388

FC(F)COCOCOc1ccccc1:

C-F: fluorine atom ([F]) + F[CH]COCOCOc1ccccc1 | 508
C-C: F[CH]F + [CH2]OCOCOc1ccccc1 | 381
C-O: [CH2]C(F)F + [O]COCOc1ccccc1 | 353
C-O: [O]CC(F)F + [CH2]OCOc1ccccc1 | 376
C-O: [CH2]OCC(F)F + [O]COc1ccccc1 | 372
C-O: [O]COCC(F)F + [CH2]Oc1ccccc1 | 367
C-O: [CH2]OCOCC(F)F + phenoxy radical ([O]c1ccccc1) | 290
C-O: [O]COCOCC(F)F + phenyl radical ([c]1ccccc1) | 419
C-H: F[C](F)COCOCOc1ccccc1 + hydrogen atom ([H]) | 429
C-H: FC(F)[CH]OCOCOc1ccccc1 + hydrogen atom ([H]) | 412
C-H: FC(F)CO[CH]OCOc1ccccc1 + hydrogen atom ([H]) | 416
C-H: FC(F)COCO[CH]Oc1ccccc1 + hydrogen atom ([H]) | 414
C-H: FC(F)COCOCOc1[c]cccc1 + hydrogen atom ([H]) | 468
C-H: FC(F)COCOCOc1c[c]ccc1 + hydrogen atom ([H]) | 471
C-H: FC(F)COCOCOc1cc[c]cc1 + hydrogen atom ([H]) | 476

FCCOCOCOC(F)(F)F:

C-F: fluorine atom ([F]) + [CH2]COCOCOC(F)(F)F | 470
C-C: [CH2]F + [CH2]OCOCOC(F)(F)F | 375
C-O: [CH2]CF + [O]COCOC(F)(F)F | 355
C-O: [O]CCF + [CH2]OCOC(F)(F)F | 380
C-O: [CH2]OCCF + [O]COC(F)(F)F | 371
C-O: [O]COCCF + [CH2]OC(F)(F)F | 374
C-O: [CH2]OCOCCF + [O]C(F)(F)F | 416
C-O: [O]COCOCCF + F[C](F)F | 423
C-F: FCCOCOCO[C](F)F + fluorine atom ([F]) | 537
C-H: F[CH]COCOCOC(F)(F)F + hydrogen atom ([H]) | 419
C-H: FC[CH]OCOCOC(F)(F)F + hydrogen atom ([H]) | 399
C-H: FCCO[CH]OCOC(F)(F)F + hydrogen atom ([H]) | 414
C-H: FCCOCO[CH]OC(F)(F)F + hydrogen atom ([H]) | 421

FCOCOCc1ccc(Cl)cc1:

C-F: fluorine atom ([F]) + [CH2]OCOCc1ccc(Cl)cc1 | 485
C-O: [CH2]F + [O]COCc1ccc(Cl)cc1 | 388
C-O: [O]CF + [CH2]OCc1ccc(Cl)cc1 | 364
C-O: [CH2]OCF + [O]Cc1ccc(Cl)cc1 | 378
C-O: [O]COCF + [CH2]c1ccc(Cl)cc1 | 302
C-C: [CH2]OCOCF + Clc1cc[c]cc1 | 422
C-Cl: FCOCOCc1cc[c]cc1 + chlorine atom ([Cl]) | 406
C-H: F[CH]OCOCc1ccc(Cl)cc1 + hydrogen atom ([H]) | 422
C-H: FCO[CH]OCc1ccc(Cl)cc1 + hydrogen atom ([H]) | 411
C-H: FCOCO[CH]c1ccc(Cl)cc1 + hydrogen atom ([H]) | 358
C-H: FCOCOCc1[c]cc(Cl)cc1 + hydrogen atom ([H]) | 475
C-H: FCOCOCc1c[c]c(Cl)cc1 + hydrogen atom ([H]) | 479